Enthalpies of isomers, computed (gas phase, 298.15 K)

C10H18N4O (±0.2 kcal/mol)

isomer	enthalpy above the lowest of these (kcal/mol)
CN[C@H]1C[C@H](/C=N\O)CN1[C@@H](C)CC#N	0.0
CN[C@H]1C[C@H](/C=N/O)CN1[C@@H](C)CC#N	0.1
CN[C@H]1C[C@H](/C=N/O)CN1[C@H](C)CC#N	0.1
CN[C@H]1C[C@H](/C=N\O)CN1[C@H](C)CC#N	0.2

C11H8O3 (±0.6 kcal/mol)

isomer	enthalpy above the lowest of these (kcal/mol)
Cc1ccc(C2=CC(=O)OC2=O)cc1	0.0
CC(=O)c1cc2ccc(C=O)cc2o1	17.7
C#Cc1cccc(C=O)c1C(=O)OC	53.2

C8H8O4 (±0.2 kcal/mol)

isomer	enthalpy above the lowest of these (kcal/mol)
C#CCC(=O)/C=C(\O)C(=O)OC	0.0
C#CCC(=O)/C=C(/O)C(=O)OC	9.9

C7H10O2Si (±0.2 kcal/mol)

isomer	enthalpy above the lowest of these (kcal/mol)
O[C@H]([SiH3])/C=C/c1ccco1	0.0
O[C@H]([SiH3])/C=C\c1ccco1	1.5

C13H13N (±0.6 kcal/mol)

isomer	enthalpy above the lowest of these (kcal/mol)
c1ccc(CCc2ccncc2)cc1	0.0
CC#CCCCc1ccc(C#N)cc1	36.7
C#CC[C@H](C#N)Cc1ccc(C)cc1	40.2
CC#C[C@H](C#N)Cc1ccc(C)cc1	40.2
C#CCC[C@H](C#N)c1ccc(C)cc1	40.3
C#CCCCCc1ccc(C#N)cc1	41.5

C9H13N5O4 (±0.3 kcal/mol)

isomer	enthalpy above the lowest of these (kcal/mol)
C[C@]1([N+](=O)[O-])CCC[C@@H](OC(=O)c2nn[nH]n2)C1	0.0
C[C@]1([N+](=O)[O-])CCC[C@H](OC(=O)c2nn[nH]n2)C1	0.7